Enthalpies of isomers of C12H21F3O2P2, computed (isolated molecules, 298.15 K, ±1.2 kJ/mol)

isomer	ΔH relative to the lowest isomer listed (kJ/mol)
CP(C)C(=O)[C@]1(OC(F)(F)F)CCCC[C@H]1P(C)C	0.0
CP(C)C(=O)[C@]1(OC(F)(F)F)CCCC[C@@H]1P(C)C	8.2